Enthalpies of isomers, computed (gas phase, 298.15 K, ±0.2 kcal/mol)

C4H4F3NO3:

isomer,ΔH relative to the lowest isomer listed (kcal/mol)
O=C(CO)O/N=C/C(F)(F)F,0.0
O=C(CO)O/N=C\C(F)(F)F,2.3

C13H14ClNO:

isomer,ΔH relative to the lowest isomer listed (kcal/mol)
NC(=O)[C@@H]1CCC=C[C@H]1c1ccc(Cl)cc1,0.0
NC(=O)[C@@H]1CCC=C[C@@H]1c1ccc(Cl)cc1,1.5

C7H13NOS:

isomer,ΔH relative to the lowest isomer listed (kcal/mol)
N[C@@H]1S[C@H]2CC[C@H]2[C@@H]1CO,0.0
N[C@@H]1S[C@@H]2CC[C@@H]2[C@@H]1CO,1.4
N[C@@H]1S[C@H]2CC[C@@H]2[C@H]1CO,16.7
N[C@@H]1S[C@@H]2CC[C@H]2[C@H]1CO,20.7

C4H8Cl2:

isomer,ΔH relative to the lowest isomer listed (kcal/mol)
CC(C)(Cl)CCl,0.0
C[C@@H](Cl)CCCl,2.3